Heats of reaction (computed, gas phase, 298.15 K, from a machine-learned potential, ±0.8 kcal/mol)

reaction	type	heat of reaction (kcal/mol)
O=CC(Br)CCOc1cccc([N+](=O)[O-])c1 + O (water) = O=CC(Br)CCOc1ccccc1 + O[N+](=O)[O-] (nitric acid)	reverse of the nitration of the aromatic ring with nitric acid	30.6
OCC(Br)CCOc1ccccc1 = O=CC(Br)CCOc1ccccc1 + [H][H] (hydrogen)	reverse of the hydrogenation of the C=O bond	18.2
CN=CC(Br)CCOc1ccccc1 + O (water) = O=CC(Br)CCOc1ccccc1 + CN (methylamine)	reverse of the imine formation with methylamine	5.8
O=CC(Br)C(Cl)COc1ccccc1 + Cl (hydrogen chloride) = O=CC(Br)CCOc1ccccc1 + ClCl (chlorine)	reverse of the chlorination of a saturated carbon	26.5
NC(CCO)CCC=O + Br (hydrogen bromide) = O=CCCC(Br)CCO + N (ammonia)	reverse of the exchange of bromine for amino	-5.5
O=CCC(Cl)C(Br)CCO + Cl (hydrogen chloride) = O=CCCC(Br)CCO + ClCl (chlorine)	reverse of the chlorination of a saturated carbon	26.2
CN=CCCC(Br)CCO + O (water) = O=CCCC(Br)CCO + CN (methylamine)	reverse of the imine formation with methylamine	3.1
N#CC(O)CCC(Br)CCO = O=CCCC(Br)CCO + C#N (hydrogen cyanide)	reverse of the addition of hydrogen cyanide to the carbonyl group	10.2
O=[N+]([O-])c1ccc(CCCBr)cc1[N+](=O)[O-] + O (water) = O=[N+]([O-])c1ccc(CCCBr)cc1 + O[N+](=O)[O-] (nitric acid)	reverse of the nitration of the aromatic ring with nitric acid	19.4
O=[N+]([O-])c1ccc(CCCBr)c(Cl)c1 + Cl (hydrogen chloride) = O=[N+]([O-])c1ccc(CCCBr)cc1 + ClCl (chlorine)	reverse of the chlorination of the aromatic ring	28.7
CCBr (bromoethane) + CCc1ccc([N+](=O)[O-])cc1 = O=[N+]([O-])c1ccc(CCCBr)cc1 + C (methane)	reverse of the exchange of groups with methane	-3.6
O=[N+]([O-])c1ccc(CC(Cl)CBr)cc1 + Cl (hydrogen chloride) = O=[N+]([O-])c1ccc(CCCBr)cc1 + ClCl (chlorine)	reverse of the chlorination of a saturated carbon	29.7
OB(O)C(Br)CC(Cl)c1ccncc1 + Cl (hydrogen chloride) = OB(O)C(Br)CCc1ccncc1 + ClCl (chlorine)	reverse of the chlorination of a saturated carbon	27.3
OB(O)C=CCc1ccncc1 + Br (hydrogen bromide) = OB(O)C(Br)CCc1ccncc1	reverse of the loss of hydrogen bromide	-17.2
OB(O)C(Br)CCc1ccncc1Cl + Cl (hydrogen chloride) = OB(O)C(Br)CCc1ccncc1 + ClCl (chlorine)	reverse of the chlorination of the aromatic ring	28.6
O=[N+]([O-])c1cnccc1CCC(Br)B(O)O + O (water) = OB(O)C(Br)CCc1ccncc1 + O[N+](=O)[O-] (nitric acid)	reverse of the nitration of the aromatic ring with nitric acid	26.0